## Computed effects of one substituent (gas phase, 298.15 K, ±0.5 kcal/mol)

### Bond dissociation enthalpy

substituent: molecule; product; bond dissociation enthalpy (kcal/mol)
- trifluoromethyl: CC(CO)CC(F)(F)F; [CH3] + OC[CH]CC(F)(F)F; 89.2
- fluoro: CC(CO)CF; [CH3] + OC[CH]CF; 90.3
- amino: CC(CN)CO; [CH3] + NC[CH]CO; 90.7
- tert-butyl: CC(CO)CC(C)(C)C; [CH3] + CC(C)(C)C[CH]CO; 86.2
- cyclopropyl: CC(CO)CC1CC1; [CH3] + OC[CH]CC1CC1; 88.8
- vinyl: C=CCC(C)CO; C=CC[CH]CO + [CH3]; 89.5
- methoxy: COCC(C)CO; COC[CH]CO + [CH3]; 90.7
- methoxycarbonyl: COC(=O)CC(C)CO; COC(=O)C[CH]CO + [CH3]; 88.8

### Deprotonation enthalpy

substituent: molecule; product; deprotonation enthalpy (kcal/mol)
- 4-methylphenyl: Cc1ccc(CC(=O)CCCO)cc1; Cc1ccc(CC(=O)[CH-]CCO)cc1; 351.7
- isopropenyl: C=C(C)CC(=O)CCCO; C=C(C)CC(=O)[CH-]CCO; 352.7
- methylsulfonyl: CS(=O)(=O)CC(=O)CCCO; CS(=O)(=O)CC(=O)[CH-]CCO; 339.3
- acetoxy: CC(=O)OCC(=O)CCCO; CC(=O)OCC(=O)[CH-]CCO; 348.8
- 4-(trifluoromethyl)phenyl: O=C(CCCO)Cc1ccc(C(F)(F)F)cc1; O=C([CH-]CCO)Cc1ccc(C(F)(F)F)cc1; 344.8
- 4-methoxyphenyl: COc1ccc(CC(=O)CCCO)cc1; COc1ccc(CC(=O)[CH-]CCO)cc1; 350.9
- cyclobutyl: O=C(CCCO)CC1CCC1; O=C([CH-]CCO)CC1CCC1; 352.7
- H: CC(=O)CCCO; CC(=O)[CH-]CCO; 354.8